Computed geometry and vibrations (isolated molecules, Å, at the energy minimum)

**CN(C)[C@@H]1C[C@@H]2CC[C@H](Oc3cc[nH]c3S(N)(=O)=O)[C@H]2C1, C14H23N3O3S**

Harmonic vibrations (cm^-1): 14, 26, 32, 51, 59, 62, 107, 114, 134, 155, 203, 218, 251, 255, 272, 279, 296, 304, 328, 338, 344, 383, 424, 436, 457, 485, 494, 506, 507, 525, 556, 588, 604, 623, 648, 654, 688, 702, 731, 741, 790, 794, 844, 872, 881, 914, 924, 931, 944, 976, 991, 1016, 1032, 1040, 1067, 1077, 1088, 1097, 1103, 1111, 1126, 1126, 1142, 1150, 1166, 1171, 1182, 1204, 1211, 1235, 1245, 1250, 1263, 1274, 1282, 1293, 1309, 1317, 1319, 1326, 1336, 1346, 1362, 1373, 1386, 1409, 1416, 1429, 1442, 1443, 1471, 1483, 1486, 1488, 1497, 1501, 1502, 1510, 1512, 1519, 1520, 1599, 1614, 2892, 2931, 2937, 2975, 3009, 3024, 3037, 3049, 3050, 3061, 3086, 3088, 3103, 3108, 3115, 3118, 3137, 3140, 3262, 3279, 3516, 3631, 3665
Zero-point energy: 984.2 kJ/mol
Entropy at 298.15 K (vibrations below 60 cm^-1 counted as 60): 618.1 J/(mol K)
Rotational constants (GHz): 0.525, 0.134, 0.120

44
C14H23N3O3S
N 2.1160 -3.8796 0.5180
H -1.7520 0.3550 3.7738
H 1.3198 -3.2666 0.6421
C -0.9459 1.2500 -2.2515
H -0.6901 2.5218 -0.5502
H -1.9858 2.4774 1.7955
O 1.4292 -0.8727 -0.6470
H -4.7876 1.2680 1.0639
H -0.9873 -0.4742 -0.3660
H 0.0327 1.3645 1.8232
C 2.6810 -1.0111 -1.1376
C 0.5522 0.8485 -2.2204
C -2.5474 1.5734 -0.0842
H -2.6759 1.8525 3.9940
O 1.5051 -4.0449 -1.8344
C 3.2760 -2.2476 -1.2909
C 0.8674 0.4365 -0.7510
H -3.1643 2.4508 -0.2704
H -5.1261 0.8509 2.7421
H -3.1090 0.6814 -0.3745
C -0.7423 0.7250 1.3970
C -2.1260 1.4542 1.4021
H 5.7150 -0.3409 -2.2512
H -0.7875 -0.1899 1.9837
H 3.5016 1.0355 -1.5426
H 5.1952 -2.7951 -1.9293
O 3.7950 -4.6987 -1.0986
H -3.4549 0.2731 4.2239
H -4.4216 2.4327 2.3541
N 4.5562 -2.0430 -1.7419
H -1.1386 2.0672 -2.9440
H -1.5636 0.4012 -2.5502
N -3.1115 0.7594 2.2236
H 1.5524 1.1457 -0.2758
C -2.7254 0.8153 3.6250
C 4.7731 -0.7148 -1.8933
S 2.6553 -3.8396 -1.0240
C -1.2060 1.5818 -0.7912
C 3.6289 -0.0317 -1.5242
H 0.7774 0.0199 -2.8904
C -4.4270 1.3641 2.0843
H 1.1786 1.6878 -2.5212
C -0.4833 0.4555 -0.0774
H 2.8512 -3.6988 1.1871

**Cc1c(C(N)=O)cnc(B(O)O)c1/C=N\c1nc2c(s1)C[C@@]2(C)N, C14H16BN5O3S**

Harmonic vibrations (cm^-1): 19, 22, 33, 40, 54, 63, 79, 90, 107, 120, 149, 187, 214, 227, 231, 243, 248, 265, 272, 286, 300, 305, 312, 346, 354, 380, 399, 414, 441, 478, 484, 492, 514, 527, 545, 566, 578, 582, 592, 606, 642, 667, 687, 696, 704, 727, 735, 764, 782, 819, 831, 868, 900, 906, 922, 939, 962, 969, 1000, 1024, 1051, 1059, 1074, 1081, 1083, 1103, 1126, 1148, 1186, 1193, 1220, 1236, 1252, 1259, 1272, 1336, 1352, 1386, 1400, 1410, 1416, 1420, 1429, 1463, 1466, 1482, 1487, 1493, 1496, 1499, 1504, 1556, 1588, 1616, 1628, 1660, 1685, 1757, 3038, 3044, 3066, 3115, 3117, 3126, 3131, 3152, 3156, 3187, 3493, 3580, 3592, 3730, 3731, 3851
Zero-point energy: 799.7 kJ/mol
Entropy at 298.15 K (vibrations below 60 cm^-1 counted as 60): 668.8 J/(mol K)
Rotational constants (GHz): 0.321, 0.163, 0.125

40
C14H16BN5O3S
O 1.9675 -2.8862 3.5476
C 1.4881 -2.0403 2.8183
S -1.4717 0.2722 -0.5895
H -1.6444 -3.8958 -3.8474
H -1.5497 5.7449 -0.4694
B -1.1497 -3.9380 -1.9790
C -0.6805 3.8601 0.0768
C 1.1655 -1.7101 0.2942
H -2.8744 3.4255 0.3840
H -0.2254 5.2224 -1.5227
H 0.5841 3.7851 1.6720
H -1.8047 4.4534 -1.6632
H 1.6585 0.3828 0.4610
H 2.9457 -0.7136 0.9526
O -1.9047 -5.0271 -1.7126
C 0.6923 -1.4999 -2.1744
N 0.1873 4.4837 1.0564
N 0.4407 1.8574 -1.4583
C 0.5006 -2.1696 -0.8586
H -0.0983 -4.0581 2.3828
C -1.9012 3.0898 0.7389
N 0.5054 -0.2702 -2.4660
H -1.8829 3.0870 1.8271
C -0.3065 2.4960 -0.5123
H 2.5681 -0.4725 -0.7607
C -1.0955 4.8846 -0.9586
H 0.8388 -0.0912 2.6429
C -0.0357 0.6450 -1.5785
H -1.8076 -5.2378 -0.7737
C -0.3315 -3.2935 -0.7864
N -0.5390 -3.9533 0.3736
O -1.0943 -3.4089 -3.2292
C 2.1427 -0.5689 0.2348
N 1.4113 -0.7276 3.1655
C -1.3475 1.8488 0.0590
C 0.9079 -2.3960 1.4813
H 0.9623 4.9421 0.5934
H 1.0350 -2.1268 -2.9901
H 1.6746 -0.4850 4.1039
C 0.0687 -3.5104 1.4645

**CC(F)(F)c1cc(/C=C(/O)C#N)cc(C(=O)O)c1CCO, C14H13F2NO4**

Harmonic vibrations (cm^-1): 17, 32, 43, 72, 73, 82, 94, 119, 143, 162, 168, 175, 199, 232, 258, 289, 298, 309, 313, 332, 332, 341, 372, 387, 396, 420, 426, 479, 505, 573, 579, 594, 610, 622, 633, 639, 675, 697, 752, 759, 804, 818, 845, 882, 884, 924, 938, 946, 950, 974, 1002, 1046, 1108, 1110, 1157, 1159, 1197, 1203, 1208, 1222, 1250, 1262, 1274, 1293, 1311, 1337, 1380, 1382, 1387, 1421, 1427, 1431, 1462, 1499, 1500, 1506, 1511, 1527, 1616, 1657, 1703, 1798, 2262, 3022, 3068, 3110, 3116, 3160, 3162, 3176, 3176, 3212, 3248, 3772, 3842, 3847
Zero-point energy: 668.0 kJ/mol
Entropy at 298.15 K (vibrations below 60 cm^-1 counted as 60): 616.3 J/(mol K)
Rotational constants (GHz): 0.379, 0.237, 0.165

34
C14H13F2NO4
C -0.9011 0.5493 -1.6809
C -0.3592 -1.5533 -2.8324
H 0.6702 0.9721 3.1698
H 0.1406 -3.3450 -0.7797
H 2.0473 -2.4111 -1.9940
C -1.5687 2.7122 -0.7564
H 0.8479 -2.9092 0.7614
H -0.3923 -1.3988 -4.6846
C -0.7306 3.8040 1.2806
H -0.9523 0.2897 3.4258
H -0.7489 1.4412 1.5550
C -1.0207 1.3722 -0.5661
H 0.4521 -0.4469 4.2098
C 0.1027 0.0562 3.3121
F -0.3685 -2.0482 2.4502
C -0.3753 -0.7374 -1.5832
C 0.3123 -0.8937 2.1647
H -1.8164 5.6462 0.3173
H 2.9369 -1.5829 0.5294
C -0.6220 0.8494 0.6646
C 2.1295 -2.5873 -0.9241
C -1.4557 3.7826 0.0453
O -0.3677 -0.7827 -3.9416
H -1.2222 0.9104 -2.6466
H 2.5848 -3.5723 -0.7862
O -0.3669 -2.7560 -2.9041
C 0.0753 -1.2513 -0.3531
C 0.7466 -2.5995 -0.2719
C -0.0754 -0.4222 0.7760
O 2.9729 -1.5642 -0.4294
F 1.6463 -1.2496 2.1743
H -2.1106 2.8872 -1.6778
N -0.1571 3.8798 2.2855
O -2.0534 4.9592 -0.3096

**Fc1ccc(Sc2nnc(OC(F)(F)F)s2)cc1C(F)(F)F, C10H3F7N2OS2**

Harmonic vibrations (cm^-1): 3, 15, 26, 28, 46, 68, 102, 118, 124, 148, 157, 191, 233, 288, 312, 331, 342, 349, 355, 374, 419, 449, 471, 475, 493, 544, 565, 565, 588, 589, 626, 628, 653, 664, 681, 701, 754, 761, 782, 824, 846, 877, 918, 929, 978, 1069, 1080, 1101, 1121, 1151, 1199, 1207, 1217, 1273, 1274, 1277, 1295, 1303, 1312, 1344, 1445, 1448, 1531, 1562, 1634, 1661, 3207, 3222, 3224
Zero-point energy: 344.2 kJ/mol
Entropy at 298.15 K (vibrations below 60 cm^-1 counted as 60): 603.2 J/(mol K)
Rotational constants (GHz): 0.454, 0.095, 0.090

25
C10H3F7N2OS2
H 1.5872 0.7002 1.9700
C -2.1935 1.5010 1.7539
F -0.5179 -2.5502 -4.7926
C 1.0808 3.3750 2.1489
H -3.2403 1.7567 1.6925
S 0.1621 -1.7767 1.7168
F 1.5255 -1.8971 -4.6648
S 0.8161 -3.5079 -0.6618
C -1.2577 2.5080 1.9004
F -1.6789 3.7705 1.9690
F 1.0008 4.2486 1.1442
H -2.4659 -0.6188 1.5711
N -0.0560 -1.1030 -0.9077
F 2.3380 2.9275 2.1904
C -1.7556 0.1861 1.6896
C 0.5560 -2.7721 -2.2051
C 0.2604 -1.9919 -0.0177
F 0.8611 4.0485 3.2818
C 0.5334 0.9262 1.9132
N 0.1188 -1.5653 -2.1961
O 0.8305 -3.5208 -3.3001
C 0.7183 -2.9325 -4.5384
C 0.1044 2.2453 1.9829
F 1.0680 -3.8589 -5.4075
C -0.3954 -0.0986 1.7673

**C(=N/c1cccnc1)/[C@@]12COC[C@@H]3CC[C@@]31CCNCO2, C16H21N3O2**

Harmonic vibrations (cm^-1): 29, 56, 66, 92, 115, 131, 154, 193, 218, 228, 255, 275, 287, 330, 346, 384, 391, 405, 415, 423, 450, 459, 490, 508, 515, 568, 575, 612, 630, 656, 700, 712, 722, 772, 791, 824, 832, 836, 862, 894, 922, 926, 938, 948, 957, 965, 969, 983, 991, 999, 1020, 1037, 1040, 1058, 1061, 1096, 1108, 1125, 1131, 1156, 1160, 1172, 1186, 1195, 1205, 1206, 1215, 1228, 1230, 1256, 1264, 1266, 1277, 1288, 1289, 1327, 1337, 1343, 1355, 1357, 1378, 1385, 1396, 1419, 1426, 1448, 1451, 1476, 1482, 1488, 1500, 1503, 1506, 1509, 1519, 1522, 1612, 1625, 1728, 2965, 2972, 2985, 3010, 3035, 3063, 3071, 3076, 3080, 3089, 3093, 3103, 3108, 3121, 3124, 3136, 3174, 3176, 3190, 3205, 3606
Zero-point energy: 942.3 kJ/mol
Entropy at 298.15 K (vibrations below 60 cm^-1 counted as 60): 546.1 J/(mol K)
Rotational constants (GHz): 0.674, 0.243, 0.211

42
C16H21N3O2
H -1.6329 0.2266 2.2636
C 0.3930 -1.5552 0.2098
C -0.2230 -0.2514 0.7025
H 2.4552 -0.1931 -0.0163
N -3.2358 -2.0155 -2.2905
H 0.5499 0.7289 -2.7875
H 1.1795 -1.9198 0.8703
C -1.5639 -1.8195 -3.9949
H 2.4643 2.4737 2.4810
C -0.5535 -1.9590 -3.0539
H -3.6977 -1.7467 -4.2779
H -0.7209 2.1499 -0.9189
H 2.4199 -0.0308 2.6036
C 1.4696 0.5035 2.5772
H -0.2226 0.6468 3.9124
C 1.5054 2.0397 2.7519
C -1.0698 -0.6509 1.9267
H -2.5627 -2.2754 -0.3646
C -0.8991 -2.0856 -1.7119
H 0.4899 -1.9685 -3.3361
H -1.3326 -1.7083 -5.0448
C 1.6899 1.4109 -1.2053
H 1.2139 2.4187 3.7299
H 0.9908 -0.5406 4.4076
H -0.5526 2.1719 1.9820
N 0.5492 0.7219 -1.7814
C 0.8918 0.7293 1.1405
C -0.7266 1.1059 -1.2586
C 0.4702 2.1503 1.6100
C -2.2593 -2.1326 -1.3938
C -2.8861 -1.8482 -3.5696
O -1.1771 0.3026 -0.1718
C 0.4734 -0.1192 3.5479
H -1.4885 0.9825 -2.0260
H 2.5374 1.3031 -1.8817
H -1.7765 -1.4245 1.6361
H 2.8565 1.4052 0.5857
H 1.4964 2.4871 -1.0979
O -0.2752 -1.1676 2.9668
N 0.1100 -2.3187 -0.7642
H 0.5959 2.9627 0.8980
C 2.0538 0.8098 0.1438

**C(=N\c1cccnc1)/[C@@]12COC[C@@H]3CC[C@]31CCNCO2, C16H21N3O2**

Harmonic vibrations (cm^-1): 27, 45, 50, 102, 114, 145, 167, 202, 213, 243, 257, 272, 274, 282, 322, 356, 366, 397, 414, 428, 436, 483, 493, 496, 534, 568, 576, 614, 616, 642, 697, 714, 725, 771, 818, 824, 830, 847, 859, 901, 920, 934, 938, 943, 953, 966, 976, 984, 998, 1012, 1020, 1039, 1044, 1052, 1060, 1083, 1100, 1118, 1132, 1148, 1165, 1178, 1186, 1189, 1204, 1214, 1217, 1226, 1246, 1250, 1259, 1271, 1273, 1297, 1307, 1322, 1353, 1356, 1357, 1373, 1387, 1391, 1394, 1400, 1418, 1442, 1456, 1481, 1487, 1492, 1503, 1504, 1507, 1516, 1521, 1524, 1615, 1630, 1691, 3018, 3020, 3031, 3036, 3043, 3044, 3053, 3068, 3080, 3089, 3091, 3111, 3115, 3125, 3134, 3139, 3178, 3179, 3184, 3208, 3534
Zero-point energy: 942.8 kJ/mol
Entropy at 298.15 K (vibrations below 60 cm^-1 counted as 60): 549.1 J/(mol K)
Rotational constants (GHz): 0.565, 0.195, 0.180

42
C16H21N3O2
C 0.3562 2.1274 0.0385
C -0.0926 2.4428 1.4773
C 0.9902 0.8173 0.5448
C 2.1466 -1.8931 0.5955
O 1.9489 -1.1841 -0.6305
C 2.9175 -0.0880 2.0128
H 3.1093 1.1056 0.2311
C -3.4532 -1.0597 -2.3418
H 1.2266 -1.8984 1.1879
C -0.0347 0.9072 1.7201
H -2.4880 -1.7603 0.8229
H 0.2393 0.9186 -2.3792
H 4.0503 -1.3406 0.8606
H -5.9800 -2.8659 -1.4105
H 0.6565 2.9752 2.0591
C -0.3905 -0.8759 -0.7294
C -3.0745 -1.7614 -0.0865
H -3.1330 -0.5108 -3.2182
H 2.3867 -2.9116 0.2991
N -4.6182 -1.6976 -2.4161
H -1.0552 2.9332 1.5979
N 3.2006 -1.3811 1.4080
H 2.4602 1.9528 1.6223
C 0.9432 -0.1754 -0.6408
C -2.6306 -1.0751 -1.2129
O 1.9542 1.8574 -1.6871
H -0.9902 0.4502 1.4652
H 1.7889 0.0756 -2.6015
H -0.5522 1.8393 -0.4953
N -1.4215 -0.3504 -1.2584
C 1.1993 0.6798 -1.9171
H -0.4176 -1.8863 -0.3065
H 2.1904 -0.2524 2.8107
C -4.2956 -2.4193 -0.1503
C 2.4222 1.0099 1.0704
C 1.2664 2.8561 -0.9169
C -5.0243 -2.3653 -1.3310
H 3.8329 0.2513 2.4976
H 0.7207 3.5270 -1.5868
H 0.2824 0.5581 2.7001
H -4.6809 -2.9584 0.7027
H 2.0430 3.4266 -0.4083